# Calculated isomers (isolated molecules, 298.15 K, from a machine-learned potential, ±0.3 kcal/mol)

## C13H22BF2N3O3

| isomer | relative enthalpy (kcal/mol) |
| --- | --- |
| C#C[C@@]1(CO)N[C@H]2[C@@H](B(O)OC(F)F)[C@H](C)CN[C@@H]2C[C@@H]1N | 12.3 |
| C#C[C@@]1(CO)N[C@@H]2[C@@H](B(O)OC(F)F)[C@H](C)CN[C@@H]2C[C@@H]1N | 13.1 |
| C#C[C@@]1(CO)N[C@@H]2[C@H](B(O)OC(F)F)[C@@H](C)CN[C@H]2C[C@@H]1N | 7.7 |
| C#C[C@@]1(CO)N[C@@H]2[C@@H](B(O)OC(F)F)[C@@H](C)CN[C@H]2C[C@H]1N | 0.0 |

## C12H18ClN5O3

| isomer | relative enthalpy (kcal/mol) |
| --- | --- |
| CNc1nc([C@@H](O)NOC#CCl)c(/C=N/O)n1C(C)(C)C | 0.0 |
| CNc1nc([C@@H](O)NOC#CCl)c(/C=N\O)n1C(C)(C)C | 0.9 |

## C7H9ClS

| isomer | relative enthalpy (kcal/mol) |
| --- | --- |
| C=C/C=C\S[C@@H](Cl)C=C | 0.1 |
| C=C/C=C/S[C@@H](Cl)C=C | 0.0 |